Calculated enthalpies of homolysis of Cc1cc(CO)ccc1C(=O)O (gas phase, 298.15 K, from a machine-learned potential, ±0.02 eV)

bond	radicals formed	enthalpy of homolysis (eV)
C-C	[CH3] (methyl radical) + O=C(O)c1[c]cc(CO)cc1	4.476
C-C	Cc1c[c]ccc1C(=O)O + [CH2]O	4.301
C-O	[CH2]c1ccc(C(=O)O)c(C)c1 + [OH] (hydroxyl radical)	3.492
C-C	Cc1[c]ccc(CO)c1 + O=[C]O	4.576
C-O	Cc1cc(CO)ccc1[C]=O + [OH] (hydroxyl radical)	4.681
C-H	[CH2]c1cc(CO)ccc1C(=O)O + [H] (hydrogen atom)	3.921
C-H	Cc1[c]c(CO)ccc1C(=O)O + [H] (hydrogen atom)	4.903
C-H	Cc1cc([CH]O)ccc1C(=O)O + [H] (hydrogen atom)	3.544
O-H	Cc1cc(C[O])ccc1C(=O)O + [H] (hydrogen atom)	4.551
C-H	Cc1cc(CO)[c]cc1C(=O)O + [H] (hydrogen atom)	4.911
C-H	Cc1cc(CO)c[c]c1C(=O)O + [H] (hydrogen atom)	4.909
O-H	Cc1cc(CO)ccc1C([O])=O + [H] (hydrogen atom)	4.700